**Computed vibrations (isolated molecules, harmonic)**

**CS[C@H]1CC[C@@H](NC(C)=O)C1=O, C8H13NO2S**

Vibrational wavenumbers, cm⁻¹: 32, 43, 58, 74, 106, 122, 161, 182, 202, 249, 262, 329, 349, 416, 470, 506, 560, 619, 634, 638, 667, 732, 750, 849, 884, 923, 948, 981, 986, 1007, 1017, 1044, 1061, 1076, 1131, 1166, 1195, 1219, 1233, 1262, 1278, 1322, 1326, 1340, 1360, 1388, 1408, 1470, 1481, 1493, 1494, 1497, 1510, 1540, 1746, 1785, 2984, 3049, 3053, 3059, 3075, 3095, 3118, 3142, 3143, 3148, 3150, 3158, 3613
Zero-point energy: 129.2 kcal/mol
Entropy at 298.15 K (vibrations below 60 cm^-1 counted as 60): 485.9 J/(mol K)
Rotational constants (GHz): 1.609, 0.455, 0.406

**CC(C)(C)n1ccc(S(=O)(=O)N[C@H]2CCCCCO2)n1, C13H23N3O3S**

Vibrational wavenumbers, cm⁻¹: 18, 28, 34, 45, 77, 102, 116, 133, 173, 200, 228, 236, 247, 262, 268, 284, 314, 318, 326, 334, 337, 349, 373, 395, 420, 445, 457, 505, 513, 551, 564, 596, 611, 644, 660, 708, 714, 766, 777, 831, 840, 849, 872, 875, 914, 923, 945, 953, 972, 992, 994, 1005, 1010, 1024, 1053, 1054, 1060, 1075, 1084, 1123, 1148, 1169, 1178, 1199, 1215, 1247, 1248, 1259, 1275, 1279, 1308, 1320, 1324, 1335, 1373, 1374, 1385, 1390, 1400, 1402, 1404, 1406, 1414, 1416, 1426, 1433, 1456, 1474, 1478, 1480, 1489, 1494, 1496, 1498, 1500, 1506, 1512, 1522, 1527, 1532, 3021, 3029, 3031, 3038, 3041, 3042, 3043, 3046, 3063, 3068, 3079, 3083, 3100, 3115, 3120, 3123, 3125, 3132, 3138, 3142, 3281, 3296, 3541
Zero-point energy: 231.0 kcal/mol
Entropy at 298.15 K (vibrations below 60 cm^-1 counted as 60): 601.0 J/(mol K)
Rotational constants (GHz): 0.459, 0.210, 0.166

**COC(F)(F)[C@H]1C[C@H](C(=O)O)[C@H](NO)CN1C(C)=O, C10H16F2N2O5**

Vibrational wavenumbers, cm⁻¹: 31, 42, 56, 74, 77, 96, 114, 145, 172, 178, 182, 206, 213, 226, 247, 269, 290, 318, 356, 375, 391, 398, 447, 465, 535, 542, 577, 589, 595, 606, 611, 630, 666, 699, 736, 742, 796, 816, 877, 902, 937, 958, 978, 1002, 1011, 1037, 1046, 1060, 1077, 1088, 1122, 1130, 1153, 1176, 1183, 1188, 1231, 1245, 1264, 1290, 1305, 1308, 1324, 1338, 1351, 1368, 1386, 1394, 1401, 1415, 1422, 1437, 1481, 1488, 1489, 1492, 1502, 1505, 1508, 1520, 1552, 1707, 1808, 3019, 3050, 3061, 3067, 3073, 3087, 3126, 3131, 3145, 3151, 3173, 3174, 3182, 3524, 3674, 3768
Zero-point energy: 176.4 kcal/mol
Entropy at 298.15 K (vibrations below 60 cm^-1 counted as 60): 583.4 J/(mol K)
Rotational constants (GHz): 0.473, 0.336, 0.230

**COC(F)(F)[C@H]1C[C@H](C(=O)O)[C@@H](NO)CN1C(C)=O, C10H16F2N2O5**

Vibrational wavenumbers, cm⁻¹: 37, 42, 48, 61, 68, 88, 97, 106, 145, 165, 175, 202, 218, 224, 235, 260, 282, 305, 320, 339, 352, 384, 401, 435, 489, 510, 532, 548, 590, 596, 616, 631, 655, 663, 724, 749, 802, 828, 847, 882, 948, 972, 996, 1015, 1026, 1051, 1058, 1066, 1096, 1098, 1110, 1143, 1149, 1172, 1188, 1190, 1218, 1239, 1260, 1284, 1304, 1321, 1328, 1341, 1354, 1355, 1378, 1384, 1395, 1403, 1419, 1431, 1467, 1488, 1490, 1495, 1505, 1507, 1508, 1518, 1521, 1733, 1802, 3041, 3049, 3054, 3068, 3073, 3107, 3120, 3129, 3132, 3153, 3164, 3174, 3182, 3501, 3768, 3842
Zero-point energy: 175.7 kcal/mol
Entropy at 298.15 K (vibrations below 60 cm^-1 counted as 60): 599.1 J/(mol K)
Rotational constants (GHz): 0.470, 0.304, 0.252